Calculated enthalpies of homolysis (isolated molecules, 298.15 K, ±0.02 eV):

N#CC1CC(CO)CCC1=O

bond: radicals formed | enthalpy of homolysis (eV)
C-C: [C]#N + O=C1[CH]CC(CO)CC1 | 4.759
O-H: N#CC1CC(C[O])CCC1=O + [H] | 4.558
C-H: N#CC1[CH]C(CO)CCC1=O + [H] | 4.356
C-H: N#CC1CC(CO)[CH]CC1=O + [H] | 4.317
C-H: N#CC1C[C](CO)CCC1=O + [H] | 4.297
C-H: N#CC1CC([CH]O)CCC1=O + [H] | 4.140
C-O: [CH2]C1CCC(=O)C(C#N)C1 + [OH] | 4.102
C-H: N#CC1CC(CO)C[CH]C1=O + [H] | 3.994
C-H: N#C[C]1CC(CO)CCC1=O + [H] | 3.772
C-C: N#CC1C[CH]CCC1=O + [CH2]O | 3.758

N#CC1CC(Cc2ccccc2)CCC1=O

C-H: N#CC1CC(Cc2cc[c]cc2)CCC1=O + [H] | 4.901
C-H: N#CC1CC(Cc2c[c]ccc2)CCC1=O + [H] | 4.887
C-H: N#CC1CC(Cc2[c]cccc2)CCC1=O + [H] | 4.883
C-C: [C]#N + O=C1[CH]CC(Cc2ccccc2)CC1 | 4.754
C-C: [CH2]C1CCC(=O)C(C#N)C1 + [c]1ccccc1 | 4.498
C-H: N#CC1[CH]C(Cc2ccccc2)CCC1=O + [H] | 4.355
C-H: N#CC1CC(Cc2ccccc2)[CH]CC1=O + [H] | 4.312
C-H: N#CC1C[C](Cc2ccccc2)CCC1=O + [H] | 4.256
C-H: N#CC1CC(Cc2ccccc2)C[CH]C1=O + [H] | 3.981
C-H: N#CC1CC([CH]c2ccccc2)CCC1=O + [H] | 3.855
C-H: N#C[C]1CC(Cc2ccccc2)CCC1=O + [H] | 3.772
C-C: N#CC1C[CH]CCC1=O + [CH2]c1ccccc1 | 3.388

N#CC1CC(O)CCC1=O

C-C: [C]#N + O=C1[CH]CC(O)CC1 | 4.752
O-H: N#CC1CC([O])CCC1=O + [H] | 4.652
C-H: N#CC1[CH]C(O)CCC1=O + [H] | 4.350
C-H: N#CC1CC(O)[CH]CC1=O + [H] | 4.321
C-O: N#CC1C[CH]CCC1=O + [OH] | 4.152
C-H: N#CC1C[C](O)CCC1=O + [H] | 4.150
C-H: N#CC1CC(O)C[CH]C1=O + [H] | 4.001
C-H: N#C[C]1CC(O)CCC1=O + [H] | 3.783

N#CC1CC([N+](=O)[O-])CCC1=O

C-C: [C]#N + O=C1[CH]CC([N+](=O)[O-])CC1 | 4.674
C-H: N#CC1[CH]C([N+](=O)[O-])CCC1=O + [H] | 4.335
C-H: N#CC1CC([N+](=O)[O-])[CH]CC1=O + [H] | 4.311
C-H: N#CC1C[C]([N+](=O)[O-])CCC1=O + [H] | 4.156
C-H: N#CC1CC([N+](=O)[O-])C[CH]C1=O + [H] | 4.012
C-H: N#C[C]1CC([N+](=O)[O-])CCC1=O + [H] | 3.752
C-N: N#CC1C[CH]CCC1=O + O=[N+][O-] | 2.590

N#CC1CCC(=O)C(C#N)C1

C-C: [C]#N + N#CC1C[CH]CCC1=O | 5.113
C-C: N#CC1C[CH]C(=O)CC1 + [C]#N | 4.699
C-H: N#CC1[CH]C(C#N)C(=O)CC1 + [H] | 4.396
C-H: N#CC1[CH]CC(=O)C(C#N)C1 + [H] | 4.345
C-H: N#CC1C[CH]C(=O)C(C#N)C1 + [H] | 4.009
C-H: N#C[C]1CCC(=O)C(C#N)C1 + [H] | 3.981
C-H: N#C[C]1CC(C#N)CCC1=O + [H] | 3.798

N#CC1CCC(=O)C(C(=O)O)C1

C-C: [C]#N + O=C(O)C1C[CH]CCC1=O | 5.161
O-H: N#CC1CCC(=O)C(C([O])=O)C1 + [H] | 4.832
C-O: N#CC1CCC(=O)C([C]=O)C1 + [OH] | 4.805
C-H: N#CC1[CH]CC(=O)C(C(=O)O)C1 + [H] | 4.361
C-H: N#CC1[CH]C(C(=O)O)C(=O)CC1 + [H] | 4.361
C-H: N#CC1C[CH]C(=O)C(C(=O)O)C1 + [H] | 4.047
C-H: N#C[C]1CCC(=O)C(C(=O)O)C1 + [H] | 3.977
C-H: N#CC1CCC(=O)[C](C(=O)O)C1 + [H] | 3.782
C-C: N#CC1C[CH]C(=O)CC1 + O=[C]O | 3.587

N#CC1CCC(=O)C(C(N)=O)C1

C-C: [C]#N + NC(=O)C1C[CH]CCC1=O | 5.176
N-H: N#CC1CCC(=O)C(C([NH])=O)C1 + [H] | 4.924
C-N: N#CC1CCC(=O)C([C]=O)C1 + [NH2] | 4.455
C-H: N#CC1[CH]C(C(N)=O)C(=O)CC1 + [H] | 4.355
C-H: N#CC1[CH]CC(=O)C(C(N)=O)C1 + [H] | 4.338
C-H: N#C[C]1CCC(=O)C(C(N)=O)C1 + [H] | 3.950
C-H: N#CC1C[CH]C(=O)C(C(N)=O)C1 + [H] | 3.911
C-H: N#CC1CCC(=O)[C](C(N)=O)C1 + [H] | 3.784
C-C: N#CC1C[CH]C(=O)CC1 + N[C]=O | 3.463

N#CC1CCC(=O)C(Cc2ccccc2)C1

C-C: [C]#N + O=C1CC[CH]CC1Cc1ccccc1 | 5.196
C-H: N#CC1CCC(=O)C(Cc2cc[c]cc2)C1 + [H] | 4.901
C-H: N#CC1CCC(=O)C(Cc2c[c]ccc2)C1 + [H] | 4.881
C-H: N#CC1CCC(=O)C(Cc2[c]cccc2)C1 + [H] | 4.879
C-C: [CH2]C1CC(C#N)CCC1=O + [c]1ccccc1 | 4.500
C-H: N#CC1[CH]C(Cc2ccccc2)C(=O)CC1 + [H] | 4.354
C-H: N#CC1[CH]CC(=O)C(Cc2ccccc2)C1 + [H] | 4.341
C-H: N#CC1C[CH]C(=O)C(Cc2ccccc2)C1 + [H] | 4.017
C-H: N#C[C]1CCC(=O)C(Cc2ccccc2)C1 + [H] | 3.964
C-H: N#CC1CCC(=O)C([CH]c2ccccc2)C1 + [H] | 3.842
C-H: N#CC1CCC(=O)[C](Cc2ccccc2)C1 + [H] | 3.839
C-C: N#CC1C[CH]C(=O)CC1 + [CH2]c1ccccc1 | 3.071